## Reaction energies (computed, gas phase, 298.15 K, ±3 kJ/mol)

{"reaction": "FCC(CCCl)Cc1ccccc1 + methane, C -> CCF + ClCCCCc1ccccc1", "delta_h_kj_per_mol": 17.4, "delta_g_kj_per_mol": 6.3}
{"reaction": "FCC(CCCl)Cc1ccccc1 -> C=CC(CF)Cc1ccccc1 + hydrogen chloride, Cl", "delta_h_kj_per_mol": 64.8, "delta_g_kj_per_mol": 19.0}
{"reaction": "FCC(CCCl)Cc1ccccc1 + nitric acid, O[N+](=O)[O-] -> O=[N+]([O-])c1ccc(CC(CF)CCCl)cc1 + water, O", "delta_h_kj_per_mol": -122.3, "delta_g_kj_per_mol": -116.1}
{"reaction": "FCC(CCCl)Cc1ccccc1 + chlorine, ClCl -> FCC(CCCl)Cc1cccc(Cl)c1 + hydrogen chloride, Cl", "delta_h_kj_per_mol": -120.0, "delta_g_kj_per_mol": -115.9}
{"reaction": "NNc1ccccc1 + nitric acid, O[N+](=O)[O-] -> NNc1ccccc1[N+](=O)[O-] + water, O", "delta_h_kj_per_mol": -132.6, "delta_g_kj_per_mol": -127.8}
{"reaction": "NNc1ccccc1 + nitric acid, O[N+](=O)[O-] -> NNc1ccc([N+](=O)[O-])cc1 + water, O", "delta_h_kj_per_mol": -135.0, "delta_g_kj_per_mol": -129.8}
{"reaction": "NNc1ccccc1 + chlorine, ClCl -> NNc1cccc(Cl)c1 + hydrogen chloride, Cl", "delta_h_kj_per_mol": -124.7, "delta_g_kj_per_mol": -122.8}
{"reaction": "NNc1ccccc1 + chlorine, ClCl -> NNc1ccc(Cl)cc1 + hydrogen chloride, Cl", "delta_h_kj_per_mol": -121.8, "delta_g_kj_per_mol": -120.0}
{"reaction": "NC(CO)C(=O)OCc1ccccc1 + chlorine, ClCl -> NC(C(=O)OCc1ccccc1)C(O)Cl + hydrogen chloride, Cl", "delta_h_kj_per_mol": -140.1, "delta_g_kj_per_mol": -136.3}
{"reaction": "NC(CO)C(=O)OCc1ccccc1 + methane, C -> ethanol, CCO + NCC(=O)OCc1ccccc1", "delta_h_kj_per_mol": 30.3, "delta_g_kj_per_mol": 16.7}
{"reaction": "NC(CO)C(=O)OCc1ccccc1 + water, O -> NC(CO)C(=O)O + benzyl alcohol, OCc1ccccc1", "delta_h_kj_per_mol": 19.4, "delta_g_kj_per_mol": 10.8}
{"reaction": "NC(CO)C(=O)OCc1ccccc1 -> NC(C=O)C(=O)OCc1ccccc1 + hydrogen, [H][H]", "delta_h_kj_per_mol": 85.9, "delta_g_kj_per_mol": 48.6}